# Calculated bond dissociation enthalpy by substituent (gas phase, 298.15 K, ±0.4 kcal/mol)

substituent: molecule | product | bond dissociation enthalpy (kcal/mol)
propynyl: CC#CNC(=O)O | CC#CNC([O])=O + [H] | 110.2
4-methylphenyl: Cc1ccc(NC(=O)O)cc1 | Cc1ccc(NC([O])=O)cc1 + [H] | 110.4
isopropenyl: C=C(C)NC(=O)O | C=C(C)NC([O])=O + [H] | 110.3
hydroxymethyl: O=C(O)NCO | [O]C(=O)NCO + [H] | 111.4
tert-butyl: CC(C)(C)NC(=O)O | CC(C)(C)NC([O])=O + [H] | 109.9